Bonds broken and formed (computed, isolated molecules, 298.15 K, bond dissociation enthalpies in kcal/mol, ±0.5 kcal/mol)

COC(=S)CCC(C)=O + methane (C) → dimethyl ether (COC) + CC(=O)CCC=S
Broken: O-C in COC(=S)CCC(C)=O 96.4, C-H in methane (C) 104.7
Formed: O-C in dimethyl ether (COC) 83.5, C-H in CC(=O)CCC=S 90.6
ΔH = 201.1 - 174.1 = 27.0 kcal/mol

COC(=S)CF + hydrogen ([H][H]) → fluoromethane (CF) + COC=S
Broken: C-C in COC(=S)CF 87.7, H-H in hydrogen ([H][H]) 104.1
Formed: C-H in fluoromethane (CF) 101.0, C-H in COC=S 96.4
ΔH = 191.8 - 197.4 = -5.6 kcal/mol